**Geometry, calculated (gas phase, Å, at the energy minimum)**

48
C16H28N2O2
H -3.278 0.821 -0.511
H -1.496 4.056 -0.882
H 0.258 -1.433 -1.258
C -3.749 -1.539 -2.081
N 4.316 -1.751 1.389
C -2.184 0.856 -0.616
O -0.384 0.420 1.018
O 2.775 0.038 -0.434
H 0.664 1.426 -0.458
H -2.264 0.799 1.562
C -1.660 -0.482 -1.124
H 4.408 -1.732 3.459
C 2.947 -2.227 1.263
H -3.054 3.380 -0.372
H -4.196 -1.997 -2.963
C -0.139 -0.415 -1.262
C -2.349 -0.118 -3.583
C 4.520 -1.021 2.634
H 1.915 -1.056 3.577
C 1.810 -0.208 0.264
C 1.861 -1.156 1.439
H -3.099 0.665 -3.454
H -1.384 0.356 -3.755
H -2.263 2.116 -2.256
H -1.875 -1.191 -0.316
C 0.475 0.409 -0.111
N -1.756 2.024 -1.389
H 4.494 -1.126 0.612
H -3.756 -2.275 -1.277
C 2.104 -0.372 2.744
C 3.540 0.133 2.830
H -1.737 -1.934 -2.657
C -1.985 3.162 -0.500
H 3.718 0.887 2.059
C -1.389 2.669 0.817
H 0.155 0.045 -2.204
H -0.323 2.883 0.858
H 3.708 0.611 3.797
H -2.619 -0.667 -4.484
C -2.333 -1.057 -2.380
H 1.385 0.442 2.829
H 2.841 -2.711 0.292
H 2.787 -2.993 2.029
C -1.589 1.142 0.781
H 5.549 -0.662 2.658
H -4.391 -0.708 -1.783
H 0.880 -1.632 1.512
H -1.856 3.123 1.688

Structure: CC(C)[C@H]1C[C@H](C(=O)[C@@H]2CCCNC2)O[C@H]2CCN[C@H]21